Bonds broken and formed (computed, isolated molecules, 298.15 K, bond dissociation enthalpies in kJ/mol, from a machine-learned potential, ±1.8 kJ/mol):

O=[N+]([O-])CC(F)Br + [H][H] (hydrogen) -> FCBr + C[N+](=O)[O-] (nitromethane); broken C-C in O=[N+]([O-])CC(F)Br 372.3, H-H in [H][H] (hydrogen) 435.4; formed C-H in FCBr 416.6, C-H in C[N+](=O)[O-] (nitromethane) 422.7; ΔH 807.7 - 839.3 = -31.6 kJ/mol